Dissociation curves of CCC(F)(F)F and chloromethane (CCl), H···Cl (computed, gas phase, molecules kept rigid in the shapes that they have in contact, zero with the same shapes far apart, from a machine-learned potential, ±0.004 eV)

| distance (Å) | energy (eV) |
| --- | --- |
| 2.47 | -0.050 |
| 2.67 | -0.110 |
| 2.87 | -0.122 |
| 3.07 | -0.115 |
| 3.27 | -0.101 |
| 3.57 | -0.078 |
| 3.87 | -0.059 |
| 4.37 | -0.037 |
| 4.87 | -0.025 |
| 5.87 | -0.013 |
| 6.87 | -0.007 |
| 8.87 | -0.003 |